Tautomeric equilibria (calculated, gas phase, 298.15 K, ±0.03 eV)

tautomer A: tautomer B, ΔH (A to B) (eV), ΔG (A to B) (eV), B at equilibrium (%)
O=C(Nc1ccno1)n1nc(O)nc1OC(F)(F)F: OC(=Nc1ccno1)n1nc(O)nc1OC(F)(F)F, 0.685, 0.693, <1
O=C(Nc1ccno1)n1nc(O)nc1OC(F)(F)F: O=c1nc(OC(F)(F)F)n(C(O)=Nc2ccno2)[nH]1, 0.822, 0.821, <1
O=C(Nc1ccno1)n1nc(O)nc1OC(F)(F)F: O=C(Nc1ccno1)n1[nH]c(=O)nc1OC(F)(F)F, 0.356, 0.340, <1
O=C(Nc1ccno1)n1nc(O)nc1OC(F)(F)F: O=C(N=C1CC=NO1)n1[nH]c(=O)nc1OC(F)(F)F, 0.836, 0.833, <1
O=C(Nc1ccns1)c1cc[nH]n1: OC(N=C1CC=NS1)=C1C=CN=N1, 2.046, 2.048, <1
O=C(Nc1ccns1)c1cc[nH]n1: OC(=Nc1ccns1)c1cc[nH]n1, 0.550, 0.552, <1
O=C(Nc1ccns1)c1cc[nH]n1: O=C(N=C1CC=NS1)c1ccn[nH]1, 0.950, 0.946, <1
O=C(Nc1ccns1)c1cc[nH]n1: O=C(N=c1cc[nH]s1)C1C=CN=N1, 1.826, 1.841, <1